# Computed electron affinities of radicals (gas phase, 298.15 K, machine-learned potential, ±2 kJ/mol)

radical: anion; electron affinity (kJ/mol)
[C]#CN1CCC(Br)C1: [C-]#CN1CCC(Br)C1; 202
[C]#CN1CCC(C=O)C1: [C-]#CN1CCC(C=O)C1; 216
C#CN1CC[C](C=O)C1: C#CN1CC[C-](C=O)C1; 188
[C]#CN1CCC(CC)C1: [C-]#CN1CCC(CC)C1; 179
[C]#CN1CCC(CN)C1: [C-]#CN1CCC(CN)C1; 187
C#CN1CCC(C[NH])C1: C#CN1CCC(C[NH-])C1; 104
[C]#CN1CCC(CO)C1: [C-]#CN1CCC(CO)C1; 220
C#CN1CCC(C[O])C1: C#CN1CCC(C[O-])C1; 215
[C]#CN1CCC(Cl)C1: [C-]#CN1CCC(Cl)C1; 204